Bond dissociation enthalpies, computed (isolated molecules, 298.15 K, ±2 kJ/mol)

**N#Cc1ccc(CC=C=O)cc1**

bond: radicals formed | bond dissociation enthalpy (kJ/mol)
C-C: [C]#N + O=C=CCc1cc[c]cc1 | 561.1
C-H: N#Cc1[c]cc(CC=C=O)cc1 + [H] | 478.3
C-H: N#Cc1c[c]c(CC=C=O)cc1 + [H] | 475.7
C-H: N#Cc1ccc(C[C]=C=O)cc1 + [H] | 427.1
C-C: N#Cc1cc[c]cc1 + [CH2]C=C=O | 383.1
C-C: [CH2]c1ccc(C#N)cc1 + [CH]=C=O | 329.3
C-H: N#Cc1ccc([CH]C=C=O)cc1 + [H] | 328.7

**NC(=C=O)Cc1cccs1**

C-H: NC(=C=O)Cc1cc[c]s1 + [H] | 491.7
C-H: NC(=C=O)Cc1[c]ccs1 + [H] | 483.1
C-H: NC(=C=O)Cc1c[c]cs1 + [H] | 481.7
C-C: [CH2]C(N)=C=O + [c]1cccs1 | 357.2
C-N: [NH2] + O=C=[C]Cc1cccs1 | 353.1
N-H: [NH]C(=C=O)Cc1cccs1 + [H] | 341.3
C-H: NC(=C=O)[CH]c1cccs1 + [H] | 328.9
C-C: N[C]=C=O + [CH2]c1cccs1 | 253.0

**NC(=O)CC(=C=O)C1CC1**

N-H: [NH]C(=O)CC(=C=O)C1CC1 + [H] | 470.0
C-H: NC(=O)CC(=C=O)C1[CH]C1 + [H] | 455.5
C-H: NC(=O)CC(=C=O)[C]1CC1 + [H] | 414.3
C-N: [NH2] + O=[C]CC(=C=O)C1CC1 | 412.0
C-C: NC(=O)C[C]=C=O + [CH]1CC1 | 411.7
C-H: NC(=O)[CH]C(=C=O)C1CC1 + [H] | 352.3
C-C: [CH2]C(N)=O + O=C=[C]C1CC1 | 344.1
C-C: N[C]=O + [CH2]C(=C=O)C1CC1 | 317.2